Electron affinities of radicals (calculated, isolated molecules, 298.15 K, machine-learned potential, ±3 kJ/mol):

radical: anion, electron affinity (kJ/mol)
[NH]C(N)c1ccccc1: [NH-]C(N)c1ccccc1, 134
COC1CCC[C]1S(C)(=O)=O: COC1CCC[C-]1S(C)(=O)=O, 207
C[N]c1cc(Cl)c(COC=NC2CCCC2)nc1N(C)CC(C)=O: C[N-]c1cc(Cl)c(COC=NC2CCCC2)nc1N(C)CC(C)=O, 218
CNc1cc(Cl)c(COC=NC2CCCC2)nc1N(C)[CH]C(C)=O: CNc1cc(Cl)c(COC=NC2CCCC2)nc1N(C)[CH-]C(C)=O, 222
[CH2]S(=O)(=O)C1CCCC1OC: [CH2-]S(=O)(=O)C1CCCC1OC, 227
O=C(Nc1ccncc1)C(C(=O)[C]1CCCC1)c1ccccc1: O=C(Nc1ccncc1)C(C(=O)[C-]1CCCC1)c1ccccc1, 257
[CH2]C(=O)CN(C)c1nc(COC=NC2CCCC2)c(Cl)cc1NC: [CH2-]C(=O)CN(C)c1nc(COC=NC2CCCC2)c(Cl)cc1NC, 270
Cc1cccc(C(=O)[N]CCN)c1: Cc1cccc(C(=O)[N-]CCN)c1, 290
O=C(Nc1ccncc1)[C](C(=O)C1CCCC1)c1ccccc1: O=C(Nc1ccncc1)[C-](C(=O)C1CCCC1)c1ccccc1, 321
[C]#Cc1cc(C)cc(C(=O)O)c1: [C-]#Cc1cc(C)cc(C(=O)O)c1, 327
O=C([N]c1ccncc1)C(C(=O)C1CCCC1)c1ccccc1: O=C([N-]c1ccncc1)C(C(=O)C1CCCC1)c1ccccc1, 343
C#Cc1cc(C)cc(C([O])=O)c1: C#Cc1cc(C)cc(C(=O)[O-])c1, 359